Effects of one substituent, calculated (isolated molecules, 298.15 K, machine-learned potential, ±2 kJ/mol):

**Bond dissociation enthalpy**

| substituent | molecule | product | bond dissociation enthalpy (kJ/mol) |
| --- | --- | --- | --- |
| tert-butyl | CC(C)(C)c1ccc(F)nn1 | CC(C)(C)c1c[c]c(F)nn1 + [H] | 471.3 |
| ethyl | CCc1ccc(F)nn1 | CCc1c[c]c(F)nn1 + [H] | 472.1 |
| methyl | Cc1ccc(F)nn1 | Cc1c[c]c(F)nn1 + [H] | 472.3 |
| aminomethyl | NCc1ccc(F)nn1 | NCc1c[c]c(F)nn1 + [H] | 472.5 |
| benzyl | Fc1ccc(Cc2ccccc2)nn1 | Fc1[c]cc(Cc2ccccc2)nn1 + [H] | 472.9 |
| amino | Nc1ccc(F)nn1 | Nc1c[c]c(F)nn1 + [H] | 473.2 |
| H | Fc1cccnn1 | Fc1[c]ccnn1 + [H] | 473.4 |
| mercapto | Fc1ccc(S)nn1 | Fc1[c]cc(S)nn1 + [H] | 474.7 |
| bromo | Fc1ccc(Br)nn1 | Fc1[c]cc(Br)nn1 + [H] | 475.0 |
| acetyl | CC(=O)c1ccc(F)nn1 | CC(=O)c1c[c]c(F)nn1 + [H] | 475.1 |
| chloro | Fc1ccc(Cl)nn1 | Fc1[c]cc(Cl)nn1 + [H] | 475.5 |
| acetamido | CC(=O)Nc1ccc(F)nn1 | CC(=O)Nc1c[c]c(F)nn1 + [H] | 475.8 |
| acetoxy | CC(=O)Oc1ccc(F)nn1 | CC(=O)Oc1c[c]c(F)nn1 + [H] | 475.9 |
| hydroxy | Oc1ccc(F)nn1 | Oc1c[c]c(F)nn1 + [H] | 475.9 |
| hydroxymethyl | OCc1ccc(F)nn1 | OCc1c[c]c(F)nn1 + [H] | 476.1 |
| formyl | O=Cc1ccc(F)nn1 | O=Cc1c[c]c(F)nn1 + [H] | 476.2 |
| carbamoyl | NC(=O)c1ccc(F)nn1 | NC(=O)c1c[c]c(F)nn1 + [H] | 476.6 |
| methylsulfonyl | CS(=O)(=O)c1ccc(F)nn1 | CS(=O)(=O)c1c[c]c(F)nn1 + [H] | 477.1 |
| carboxy | O=C(O)c1ccc(F)nn1 | O=C(O)c1c[c]c(F)nn1 + [H] | 479.2 |
| nitro | O=[N+]([O-])c1ccc(F)nn1 | O=[N+]([O-])c1c[c]c(F)nn1 + [H] | 479.6 |

**Deprotonation enthalpy**

| substituent | molecule | product | deprotonation enthalpy (kJ/mol) |
| --- | --- | --- | --- |
| 2-furyl | CC(=O)CCNC(=O)C(N)c1ccco1 | CC(=O)CCNC(=O)[C-](N)c1ccco1 | 1483.8 |
| vinyl | C=CC(N)C(=O)NCCC(C)=O | C=C[C-](N)C(=O)NCCC(C)=O | 1483.9 |
| 4-fluorophenyl | CC(=O)CCNC(=O)C(N)c1ccc(F)cc1 | CC(=O)CCNC(=O)[C-](N)c1ccc(F)cc1 | 1487.6 |
| propynyl | CC#CC(N)C(=O)NCCC(C)=O | CC#C[C-](N)C(=O)NCCC(C)=O | 1496.1 |
| methyl | CC(=O)CCNC(=O)C(C)N | CC(=O)CCNC(=O)[C-](C)N | 1554.4 |
| H | CC(=O)CCNC(=O)CN | CC(=O)CCNC(=O)[CH-]N | 1562.3 |
| fluoro | CC(=O)CCNC(=O)C(N)F | CC(=O)CCNC(=O)[C-](N)F | 1563.3 |

**Proton affinity**

| substituent | molecule | product | proton affinity (kJ/mol) |
| --- | --- | --- | --- |
| cyano | N#Cc1ccnc(C(F)(F)F)c1 | N#Cc1cc[nH+]c(C(F)(F)F)c1 | 840.3 |
| formyl | O=Cc1ccnc(C(F)(F)F)c1 | O=Cc1cc[nH+]c(C(F)(F)F)c1 | 864.0 |
| carboxy | O=C(O)c1ccnc(C(F)(F)F)c1 | O=C(O)c1cc[nH+]c(C(F)(F)F)c1 | 874.4 |
| chloro | FC(F)(F)c1cc(Cl)ccn1 | FC(F)(F)c1cc(Cl)cc[nH+]1 | 875.1 |
| bromo | FC(F)(F)c1cc(Br)ccn1 | FC(F)(F)c1cc(Br)cc[nH+]1 | 877.2 |
| carbamoyl | NC(=O)c1ccnc(C(F)(F)F)c1 | NC(=O)c1cc[nH+]c(C(F)(F)F)c1 | 877.5 |
| acetyl | CC(=O)c1ccnc(C(F)(F)F)c1 | CC(=O)c1cc[nH+]c(C(F)(F)F)c1 | 880.1 |
| methoxycarbonyl | COC(=O)c1ccnc(C(F)(F)F)c1 | COC(=O)c1cc[nH+]c(C(F)(F)F)c1 | 882.4 |
| ethynyl | C#Cc1ccnc(C(F)(F)F)c1 | C#Cc1cc[nH+]c(C(F)(F)F)c1 | 888.8 |
| acetoxy | CC(=O)Oc1ccnc(C(F)(F)F)c1 | CC(=O)Oc1cc[nH+]c(C(F)(F)F)c1 | 904.3 |
| vinyl | C=Cc1ccnc(C(F)(F)F)c1 | C=Cc1cc[nH+]c(C(F)(F)F)c1 | 904.9 |
| hydroxymethyl | OCc1ccnc(C(F)(F)F)c1 | OCc1cc[nH+]c(C(F)(F)F)c1 | 908.8 |
| isopropyl | CC(C)c1ccnc(C(F)(F)F)c1 | CC(C)c1cc[nH+]c(C(F)(F)F)c1 | 912.0 |
| aminomethyl | NCc1ccnc(C(F)(F)F)c1 | NCc1cc[nH+]c(C(F)(F)F)c1 | 913.9 |
| phenyl | FC(F)(F)c1cc(-c2ccccc2)ccn1 | FC(F)(F)c1cc(-c2ccccc2)cc[nH+]1 | 916.2 |
| tert-butyl | CC(C)(C)c1ccnc(C(F)(F)F)c1 | CC(C)(C)c1cc[nH+]c(C(F)(F)F)c1 | 918.8 |
| methoxy | COc1ccnc(C(F)(F)F)c1 | COc1cc[nH+]c(C(F)(F)F)c1 | 919.1 |
| cyclopropyl | FC(F)(F)c1cc(C2CC2)ccn1 | FC(F)(F)c1cc(C2CC2)cc[nH+]1 | 922.1 |
| acetamido | CC(=O)Nc1ccnc(C(F)(F)F)c1 | CC(=O)Nc1cc[nH+]c(C(F)(F)F)c1 | 923.1 |
| amino | Nc1ccnc(C(F)(F)F)c1 | Nc1cc[nH+]c(C(F)(F)F)c1 | 939.9 |